Geometry and vibrations of O=C1CC[C@H](C(F)(F)F)N1, C5H6F3NO (computed, gas phase, Å, at the energy minimum):

Harmonic vibrations (cm^-1): 65, 78, 136, 216, 260, 348, 393, 478, 493, 533, 559, 591, 641, 676, 777, 817, 851, 904, 958, 1031, 1049, 1127, 1159, 1204, 1214, 1237, 1265, 1311, 1316, 1328, 1376, 1431, 1452, 1478, 1510, 1808, 3082, 3085, 3092, 3138, 3150, 3646
Zero-point energy: 73.3 kcal/mol
Entropy at 298.15 K (vibrations below 60 cm^-1 counted as 60): 386.5 J/(mol K)
Rotational constants (GHz): 2.557, 0.986, 0.877

16
C5H6F3NO
H 2.069 -0.446 0.100
C -1.150 -1.276 -0.542
N -0.449 0.254 1.227
F -0.760 -2.311 -1.292
H 1.785 1.901 -0.240
F -2.216 -1.669 0.165
H -1.176 0.158 1.914
H 0.277 -1.699 0.940
H 0.359 1.667 -1.246
C 1.143 -0.201 -0.415
H 1.203 -0.600 -1.424
O -0.358 2.542 1.346
F -1.553 -0.306 -1.367
C 0.886 1.305 -0.364
C -0.027 -0.820 0.371
C -0.033 1.500 0.829